## Heats of reaction, calculated (gas phase, 298.15 K, from a machine-learned potential, ±0.03 eV)

| reaction | heat of reaction (eV) | ΔG (eV) | log10 K |
| --- | --- | --- | --- |
| CNc1c(C=O)ccc(C(F)F)c1F + methylamine (CN) = CN=Cc1ccc(C(F)F)c(F)c1NC + water (O) | -0.240 | -0.181 | 3.1 |
| CCC=CO + hydrogen chloride (Cl) = CCCC(O)Cl | -0.698 | -0.238 | 4.0 |
| CS(=O)(=O)N1CCC(CO)CC1 = CS(=O)(=O)N1CCC(C=O)CC1 + hydrogen ([H][H]) | 0.775 | 0.404 | -6.8 |
| N#CC(=O)C(=O)c1cccs1 + hydroxylamine (NO) = N#CC(=O)C(=NO)c1cccs1 + water (O) | -0.424 | -0.359 | 6.1 |